# Reaction enthalpies from bond strengths, computed (isolated molecules, 298.15 K, bond dissociation enthalpies in kcal/mol, ±0.6 kcal/mol)

CCCNCc1ccccc1 + ClCl (chlorine) -> ClCNCc1ccccc1 + CCCl (chloroethane)
Broken: C-C in CCCNCc1ccccc1 81.5, Cl-Cl in ClCl (chlorine) 57.8
Formed: C-Cl in ClCNCc1ccccc1 82.4, C-Cl in CCCl (chloroethane) 84.7
ΔH = 139.3 - 167.1 = -27.8 kcal/mol